## Geometry and vibrations (calculated, isolated molecules, Å, at the energy minimum)

### O=CN(CCF)CCc1ccccc1, C11H14FNO

28
O=CN(CCF)CCc1ccccc1
H 0.5161 -0.2553 4.6995
C -1.9578 -0.4080 -3.2297
C 0.3291 -1.1949 2.7783
H 0.2930 -1.8925 0.7501
H 2.3014 1.8256 1.4105
N -0.8380 0.2655 -1.1539
H -2.8508 0.1297 -2.9188
H 0.6869 1.0759 -2.2969
H 0.3718 1.8923 -0.7709
C 0.6232 -1.1097 1.4215
H 1.7876 1.6779 3.8179
H -0.2285 -2.0405 3.1552
O -2.8280 0.0721 -0.0708
H -2.2315 -1.2633 -3.8464
H -1.4054 1.4409 0.4264
C 0.4552 0.9136 -1.2447
C -1.1528 -0.8439 -2.0311
H -0.2229 -1.3056 -2.3627
C -1.7454 0.6110 -0.2090
C 1.5739 0.1153 -0.5644
C 1.7456 0.9778 1.7918
H -1.7347 -1.5769 -1.4718
H 2.5185 0.6307 -0.7466
C 0.7445 -0.1911 3.6453
H 1.6509 -0.8702 -1.0270
C 1.3327 -0.0233 0.9118
F -1.1911 0.4505 -4.0125
C 1.4566 0.8961 3.1491

Vibrational wavenumbers, cm⁻¹: 28, 34, 40, 52, 90, 133, 141, 210, 265, 320, 341, 370, 392, 411, 438, 503, 541, 577, 629, 647, 712, 765, 778, 815, 858, 892, 914, 936, 962, 987, 1006, 1009, 1020, 1024, 1044, 1050, 1084, 1104, 1121, 1172, 1186, 1199, 1227, 1234, 1258, 1281, 1330, 1337, 1357, 1366, 1393, 1408, 1420, 1432, 1455, 1477, 1489, 1491, 1501, 1517, 1534, 1633, 1654, 1738, 3002, 3044, 3055, 3058, 3070, 3092, 3110, 3115, 3138, 3166, 3170, 3188, 3198, 3210
Zero-point energy: 6.382 eV
Entropy at 298.15 K (vibrations below 60 cm^-1 counted as 60): 486.1 J/(mol K)
Rotational constants (GHz): 1.436, 0.379, 0.340

### O=CN(CCF)COc1ccccc1, C10H12FNO2

26
O=CN(CCF)COc1ccccc1
H -0.6549 -2.5833 0.5617
H -1.5130 -0.1812 -2.0978
H -3.1342 -2.5929 0.2868
N -1.2524 -0.7162 -0.1159
H -1.4703 0.8458 1.2011
H -2.3433 -3.8842 -0.6570
H 2.1563 4.0164 0.1844
O 0.3736 0.2362 -1.5633
H 3.2992 2.7495 1.9780
H 1.6840 -0.9023 0.4037
C 1.7908 0.1726 0.3709
H 3.0691 0.2892 2.0855
C 1.1439 0.8941 -0.6241
H -0.4737 -2.3082 -1.1828
F -3.0334 -2.3096 -1.7025
C -1.4519 -0.2519 1.1478
C 1.2713 2.2766 -0.6969
C -1.0019 0.1734 -1.2081
C -1.1206 -2.1466 -0.3218
C 2.0512 2.9423 0.2415
C 2.5682 0.8468 1.3071
C 2.6971 2.2299 1.2469
C -2.4581 -2.8076 -0.5380
H 0.7718 2.8114 -1.4928
O -1.6033 -0.9650 2.1179
H -1.3658 1.1648 -0.9321

Vibrational wavenumbers, cm⁻¹: 24, 36, 40, 52, 92, 133, 153, 218, 271, 323, 358, 404, 406, 421, 481, 512, 558, 592, 624, 707, 719, 788, 807, 827, 846, 892, 925, 984, 1004, 1006, 1012, 1025, 1031, 1043, 1086, 1091, 1091, 1119, 1172, 1180, 1213, 1246, 1283, 1300, 1315, 1340, 1344, 1399, 1420, 1426, 1436, 1456, 1482, 1486, 1508, 1517, 1531, 1638, 1645, 1750, 3002, 3056, 3065, 3072, 3122, 3138, 3151, 3185, 3192, 3200, 3206, 3213
Zero-point energy: 5.728 eV
Entropy at 298.15 K (vibrations below 60 cm^-1 counted as 60): 481.1 J/(mol K)
Rotational constants (GHz): 1.464, 0.384, 0.344